Computed conformers (isolated molecules, atoms numbered as in the SMILES, hydrogens last, machine-learned potential, ±0.1 kcal/mol)

**N#C[C@](N)(CCO)[C@@H]1CO1**

conformer: shape | ΔE (kcal/mol)
1: C2-C3-N4-H11 -58°; C2-C3-C5-C6 -73°; C3-C5-C6-O7 51°; C5-C6-O7-H17 55°; C2-C3-C8-C9 18° | 0.00
2: C2-C3-N4-H11 168°; C2-C3-C5-C6 58°; C3-C5-C6-O7 65°; C5-C6-O7-H17 73°; C2-C3-C8-C9 -91°; hydrogen bond N4-H···O7 2.21 Å | 0.04
3: C2-C3-N4-H11 48°; C2-C3-C5-C6 52°; C3-C5-C6-O7 -83°; C5-C6-O7-H17 75°; C2-C3-C8-C9 -93° | 0.29
4: C2-C3-N4-H11 49°; C2-C3-C5-C6 -43°; C3-C5-C6-O7 -65°; C5-C6-O7-H17 177°; C2-C3-C8-C9 -91° | 0.89
5: C2-C3-N4-H11 49°; C2-C3-C5-C6 -55°; C3-C5-C6-O7 -61°; C5-C6-O7-H17 -48°; C2-C3-C8-C9 -122° | 0.96

**N#C[C@](N)(CCO)Cc1ccncc1**

1: C2-C3-N4-H15 52°; C2-C3-C5-C6 46°; C3-C5-C6-O7 62°; C5-C6-O7-H21 -173°; C2-C3-C8-C9 60°; hydrogen bond N4-H···O7 2.10 Å | 0.00
2: C2-C3-N4-H15 62°; C2-C3-C5-C6 58°; C3-C5-C6-O7 70°; C5-C6-O7-H21 -56°; C2-C3-C8-C9 -67°; hydrogen bond O7-H···N4 2.08 Å | 0.32
3: C2-C3-N4-H15 58°; C2-C3-C5-C6 51°; C3-C5-C6-O7 -84°; C5-C6-O7-H21 68°; C2-C3-C8-C9 -65° | 1.01
4: C2-C3-N4-H15 58°; C2-C3-C5-C6 59°; C3-C5-C6-O7 71°; C5-C6-O7-H21 -57°; C2-C3-C8-C9 64°; hydrogen bond O7-H···N4 2.08 Å | 1.03
5: C2-C3-N4-H15 -57°; C2-C3-C5-C6 -56°; C3-C5-C6-O7 -73°; C5-C6-O7-H21 -72°; C2-C3-C8-C9 -65° | 1.53

**N#C[C@](N)(CCc1ccccc1)c1ccncc1**

1: C2-C3-N4-H19 -55°; C2-C3-C5-C6 -44°; C3-C5-C6-C7 -59°; C5-C6-C7-C8 -58°; C2-C3-C13-C14 9° | 0.00
2: C2-C3-N4-H19 58°; C2-C3-C5-C6 46°; C3-C5-C6-C7 61°; C5-C6-C7-C8 -108°; C2-C3-C13-C14 -163° | 0.14
3: C2-C3-N4-H19 -59°; C2-C3-C5-C6 -60°; C3-C5-C6-C7 178°; C5-C6-C7-C8 -86°; C2-C3-C13-C14 16° | 0.20
4: C2-C3-N4-H19 -56°; C2-C3-C5-C6 -63°; C3-C5-C6-C7 -82°; C5-C6-C7-C8 -64°; C2-C3-C13-C14 -1° | 0.74